**Computed conformers of C#C[C@@H]1[C@@H](C(C)(C)C)[C@H]1S(=O)(=O)C[P@](CB(O)O)c1nc[nH]n1 (isolated molecules, atoms numbered as in the SMILES, hydrogens last, machine-learned potential, ±0.4 kJ/mol)**

{"conformer": "1", "shape": "C3-C4-C5-C6 -77°; C4-C9-S10-O11 46°; C9-S10-C13-P14 -61°; S10-C13-P14-C15 -88°; C13-P14-C15-B16 177°; hydrogen bond O17-H···N23 1.96 Å", "energy_above_the_lowest_kj_per_mol": 0.0}
{"conformer": "2", "shape": "C3-C4-C5-C6 155°; C4-C9-S10-O11 -73°; C9-S10-C13-P14 -59°; S10-C13-P14-C15 -152°; C13-P14-C15-B16 76°", "energy_above_the_lowest_kj_per_mol": 5.0}
{"conformer": "3", "shape": "C3-C4-C5-C6 37°; C4-C9-S10-O11 -63°; C9-S10-C13-P14 -65°; S10-C13-P14-C15 66°; C13-P14-C15-B16 -170°", "energy_above_the_lowest_kj_per_mol": 11.8}
{"conformer": "4", "shape": "C3-C4-C5-C6 157°; C4-C9-S10-O11 -67°; C9-S10-C13-P14 -60°; S10-C13-P14-C15 -87°; C13-P14-C15-B16 83°", "energy_above_the_lowest_kj_per_mol": 16.3}
{"conformer": "5", "shape": "C3-C4-C5-C6 172°; C4-C9-S10-O11 38°; C9-S10-C13-P14 -80°; S10-C13-P14-C15 177°; C13-P14-C15-B16 -177°", "energy_above_the_lowest_kj_per_mol": 32.3}